Proton affinities, computed (gas phase, 298.15 K, ±0.5 kcal/mol)

CC(C)CC=NCCN

ion formed: atom | proton affinity (kcal/mol)
CC(C)CC=[NH+]CCN: N | 234.6
CC(C)CC=NCC[NH3+]: N | 228.8

CC(C)CC=NCCc1ccccc1

CC(C)CC=[NH+]CCc1ccccc1: N | 231.6